# Computed electron affinities of radicals (isolated molecules, 298.15 K, ±0.02 eV)

radical: anion; electron affinity (eV)
- [N-]=[N+]=NC(=O)[CH]C(=O)O: [N-]=[N+]=NC(=O)[CH-]C(=O)O; 3.579
- [N-]=[N+]=NC(=O)CC([O])=O: [N-]=[N+]=NC(=O)CC(=O)[O-]; 4.022